## Electron affinities of radicals, calculated (isolated molecules, 298.15 K, ±2 kJ/mol)

radical: anion | electron affinity (kJ/mol)
- CN(C[NH])C(=O)CCc1ccccc1: CN(C[NH-])C(=O)CCc1ccccc1 | 168
- CN(CN)C(=O)[CH]Cc1ccccc1: CN(CN)C(=O)[CH-]Cc1ccccc1 | 179
- C=C(C)C1=CC(=O)NC(=O)[N]1: C=C(C)c1cc(=O)[nH]c(=O)[n-]1 | 335
- C=C(C)C1=CC(=O)[N]C(=O)N1: C=C(C)c1cc(=O)[n-]c(=O)[nH]1 | 375